**Computed bond strengths of CCCSC (gas phase, 298.15 K, ±0.4 kcal/mol)**

bond	radicals formed	bond dissociation enthalpy (kcal/mol)
C-H	[CH2]CCSC + hydrogen atom ([H])	101.4
C-H	C[CH]CSC + hydrogen atom ([H])	97.2
C-H	[CH2]SCCC + hydrogen atom ([H])	93.2
C-H	CC[CH]SC + hydrogen atom ([H])	92.8
C-C	methyl radical ([CH3]) + [CH2]CSC	88.5
C-C	ethyl radical ([CH2]C) + [CH2]SC	81.0
C-S	CCC[S] + methyl radical ([CH3])	73.0
C-S	[CH2]CC + C[S]	72.6